Geometry, calculated (gas phase, Å, at the energy minimum)

COB(O)c1ccc(CO)cc1, C8H11BO3:

23
COB(O)c1ccc(CO)cc1
C -0.1243 0.5156 0.9522
C 0.1565 -0.9652 -0.9142
C -1.2601 -2.9565 1.9904
C 1.4587 3.8307 -1.3543
O 1.1930 1.2522 -2.5207
H -0.0452 1.5027 1.3875
H -0.4355 -3.5865 2.3227
H 0.4621 -1.1365 -1.9377
O -2.1225 -3.8229 1.2704
H 2.4797 3.6497 -1.6962
H -0.9477 -0.3641 2.7296
C -0.6307 -0.5355 1.7083
C 0.2769 0.3207 -0.3726
H 0.8256 4.0670 -2.2118
H 1.5349 2.0101 -2.9952
H 1.4670 4.6857 -0.6856
C -0.3405 -2.0191 -0.1594
B 0.8397 1.4993 -1.2228
C -0.7383 -1.8122 1.1619
O 0.9539 2.7238 -0.6325
H -2.8195 -3.2879 0.8852
H -0.4287 -3.0083 -0.5882
H -1.7548 -2.5629 2.8829

Rotational constants (GHz): 2.959, 0.399, 0.357

COB(O)c1ccc(OC(F)(F)F)cc1, C8H8BF3O3:

23
COB(O)c1ccc(OC(F)(F)F)cc1
C -0.4997 -0.8894 -0.5209
H -2.0508 -0.5118 -1.9537
C -1.3325 -0.0730 -1.2814
C 3.0861 -1.4594 2.9142
O 1.4050 -2.6513 1.1559
H 0.7981 -3.0106 0.5098
H -0.6173 -1.9601 -0.6409
C -2.9614 1.8531 -2.6446
H 1.2607 1.4458 1.1527
C -1.2070 1.3006 -1.1413
F -3.8934 1.1403 -2.0118
C 0.5381 1.0183 0.4724
H 3.6263 -0.7761 3.5613
H 3.7913 -2.0152 2.2994
F -2.5328 1.1194 -3.6732
H -0.2122 2.9296 -0.1908
B 1.3834 -1.2861 1.2299
C -0.2771 1.8545 -0.2712
F -3.5258 2.9449 -3.1229
C 0.4468 -0.3760 0.3662
H 2.5177 -2.1632 3.5189
O 2.2193 -0.6753 2.1032
O -1.9630 2.2410 -1.8312

Rotational constants (GHz): 2.080, 0.225, 0.211

COB(O)c1ccc(SC)c(C#N)c1C(C)C, C12H16BNO2S:

33
COB(O)c1ccc(SC)c(C#N)c1C(C)C
O 3.2153 0.9138 -0.7689
H 4.0461 -1.5728 -1.3320
H -0.2728 3.0212 2.4142
C -0.3962 0.2366 -0.3140
H 1.8059 2.0443 1.5328
C -1.5694 0.8232 0.1944
H -0.6544 -2.9874 -1.5135
H 4.6457 -1.1063 0.2663
C 0.5073 -0.7151 -2.4996
C -0.5045 -2.2276 -0.7463
H 0.5614 0.3024 -2.8862
H -4.1541 0.4600 1.9129
C 0.8554 1.6940 1.1474
H 0.4498 -2.4092 -0.2549
N -3.8669 0.0355 -0.7186
H -1.5022 -0.7011 -1.8424
C -0.3095 2.2545 1.6540
C 0.8423 0.6756 0.1873
C -3.8296 1.2123 2.6252
B 2.2575 0.1109 -0.2134
C -0.5238 -0.8343 -1.3795
H -4.7028 1.6425 3.1107
C -1.5424 1.8173 1.1894
H -1.3012 -2.3284 -0.0099
H 3.9058 -2.7051 0.0315
H -3.1761 0.7804 3.3783
H 2.8874 1.7916 -0.9670
C -2.8429 0.4002 -0.3170
C 3.8719 -1.6605 -0.2608
S -3.0072 2.5946 1.8000
O 2.5782 -1.1698 0.0812
H 0.2233 -1.3724 -3.3209
H 1.5027 -1.0210 -2.1805

Rotational constants (GHz): 0.757, 0.268, 0.222

COB(O)c1cccc(O[C@@H]2CCNC[C@H](NC(C)=O)C2)c1, C15H23BN2O4:

45
COB(O)c1cccc(O[C@@H]2CCNC[C@H](NC(C)=O)C2)c1
C 0.2833 2.8847 -2.8558
C 0.0776 0.1284 -2.3767
C 0.8923 -3.2196 5.9063
H -0.6215 -0.4788 2.4153
H 0.2108 3.0665 -0.7107
H 0.2434 -3.5340 0.5796
H 0.4963 -4.1975 6.1711
C 0.6243 -2.2290 2.2488
H 0.4906 6.1873 -2.2396
C 0.0966 1.0225 -1.3088
C 0.2191 -0.8224 1.8081
C 0.5796 6.2369 -4.6881
N -1.5960 -3.0810 1.5241
H 1.0495 -0.1425 1.9941
H -2.1081 -3.9370 1.6752
H 1.4907 6.6638 -4.2636
C 0.1636 0.6183 -3.6807
N 0.5065 -2.2887 3.6953
H 0.3297 2.3471 -4.9385
H -0.2862 6.7882 -4.3156
C 0.2652 1.9776 -3.9249
O 2.0059 -3.9620 3.9250
O 0.0475 0.6693 0.0078
O 0.4163 5.2572 -2.0259
C -0.1648 -3.3568 1.5842
H 0.4690 -1.3309 -0.2694
C -2.0039 -2.5081 0.2453
H -2.2328 -0.4553 0.8372
H 0.0168 -4.2622 2.1614
H -1.9436 -0.6994 -0.8808
H -3.0851 -2.6119 0.1546
H 1.6769 -2.3993 2.0209
C -1.6531 -1.0347 0.1161
C -0.1820 -0.6992 0.3446
O 0.4746 4.8568 -4.3969
C 0.1971 2.3920 -1.5559
C 1.1906 -3.2050 4.4269
H 1.8257 -3.0817 6.4465
H 0.6186 6.3454 -5.7674
H -1.5517 -3.0590 -0.5941
H 0.1849 -2.4502 6.2075
H -0.2560 -1.7978 4.1267
H 0.1488 -0.0823 -4.5042
B 0.3983 4.4203 -3.1068
H -0.0054 -0.9360 -2.2181

Rotational constants (GHz): 0.711, 0.090, 0.085

COB(O)c1cccnc1, C6H8BNO2:

18
COB(O)c1cccnc1
O -0.8437 -1.8262 0.4507
C -0.9737 -2.9424 1.3239
C 0.8405 2.5913 -0.8638
H -0.9972 -0.5982 -1.7721
H 0.2690 3.1479 -2.8602
H 1.2359 1.7316 1.0511
O 0.6737 -0.8848 1.9615
C 0.1098 0.3886 -0.2191
H 1.2602 -0.1442 2.1118
B -0.0131 -0.8108 0.7811
C -0.4652 0.3020 -1.4931
H -1.2792 -2.6223 2.3180
H -1.7305 -3.5950 0.9008
C 0.7751 1.5780 0.0817
N -0.4118 1.2590 -2.4217
C 0.2357 2.3813 -2.0967
H 1.3449 3.5238 -0.6570
H -0.0305 -3.4797 1.4032

Rotational constants (GHz): 3.354, 0.794, 0.646

COB(O)c1ccncc1S[C@@H](N)[C@@](O)(c1cncs1)S(C)(=O)=O, C12H16BN3O5S3:

40
COB(O)c1ccncc1S[C@@H](N)[C@@](O)(c1cncs1)S(C)(=O)=O
H -0.3572 -2.5467 -0.7677
H -2.2404 -1.2306 -0.6376
O -2.3470 -1.5044 1.9083
N 0.7041 -1.6608 -4.2635
S -0.6824 0.5253 -1.1872
N 1.1220 1.4346 2.8860
H 3.3226 3.1331 -1.5213
C -0.0706 -0.9722 -3.4243
B 2.2848 0.1900 -0.5931
C -1.7701 -0.3962 1.2623
C -1.3348 -0.8727 -0.1497
H 2.6081 -2.3372 -4.6331
H 0.4676 -1.6937 0.3702
H 2.6230 1.8814 -2.5694
O 2.7012 1.4729 -0.5274
H 3.6172 -1.3499 -2.6079
C 2.5417 2.3838 -1.6063
N -0.4569 -1.9899 0.0690
H 1.8379 0.3090 4.5110
S -3.1349 0.8076 1.0789
H -1.8702 -2.2686 1.5424
H -4.1150 -0.0703 3.0230
C 2.5606 -1.2170 -2.7988
C 1.9957 -1.7743 -3.9403
H 2.6041 -0.0432 1.2974
H -1.1153 -0.8725 -3.6933
O -2.5569 2.0704 0.7199
O -4.1211 0.2051 0.2338
C 0.4011 -0.3886 -2.2485
H -4.5963 1.6179 2.6588
O 2.3518 -0.5765 0.5349
C -3.7704 0.9124 2.7190
C 1.7554 -0.4978 -1.9148
S -0.0735 -0.7683 3.4253
H -2.9908 1.2904 3.3746
C 0.1056 1.2963 1.9750
C 1.1323 0.4145 3.7012
C -0.6492 0.1602 2.0952
H 1.5682 2.8668 -1.5343
H -0.0522 2.0596 1.2323

Rotational constants (GHz): 0.306, 0.169, 0.139